**Geometry and vibrations, computed (gas phase, Å, at the energy minimum)**

ClCC=C=Cc1cccs1, C8H7ClS:

17
ClCC=C=Cc1cccs1 C8H7ClS
Cl 4.1867 -2.1004 -1.5457
C 2.6601 -1.1833 -1.7654
C 1.5712 -1.7722 -0.9297
C 0.9786 -1.1049 0.0260
C 0.3768 -0.4180 0.9699
C -0.8063 0.4087 0.7768
C -1.4632 1.1341 1.7374
C -2.5901 1.8333 1.2283
C -2.7663 1.6263 -0.1093
S -1.5704 0.5839 -0.7574
H 2.8603 -0.1542 -1.4882
H 2.4266 -1.2439 -2.8243
H 1.2809 -2.7950 -1.1419
H 0.7700 -0.4599 1.9796
H -1.1446 1.1599 2.7687
H -3.2368 2.4578 1.8243
H -3.5334 2.0279 -0.7492

Frequencies (harmonic, cm-1): 38, 49, 55, 104, 174, 254, 300, 388, 438, 505, 521, 578, 656, 675, 708, 721, 766, 782, 841, 872, 890, 911, 916, 1032, 1062, 1099, 1131, 1189, 1222, 1245, 1280, 1312, 1378, 1443, 1485, 1492, 1577, 2013, 3095, 3152, 3153, 3168, 3210, 3226, 3255
Zero-point energy: 77.7 kcal/mol
Entropy at 298.15 K (vibrations below 60 cm^-1 counted as 60): 423.7 J/(mol K)
Rotational constants (GHz): 3.603, 0.340, 0.320

CO[C@@H]1Nc2nnncc2[C@H]1Cl, C6H7ClN4O:

19
CO[C@@H]1Nc2nnncc2[C@H]1Cl C6H7ClN4O
C 1.6846 1.8333 -1.4724
O 0.7190 0.7978 -1.4591
C -0.2752 0.9837 -0.4856
N 0.1984 0.8174 0.8734
C 0.0596 -0.4860 1.2544
N 0.6227 -1.0383 2.3133
N 0.3435 -2.3312 2.5433
N -0.4390 -3.0339 1.7677
C -1.0230 -2.4676 0.6808
C -0.7936 -1.1610 0.3793
C -1.2528 -0.1979 -0.6673
Cl -2.9360 0.3123 -0.3552
H 1.2059 2.8084 -1.5963
H 2.3373 1.6421 -2.3173
H 2.2836 1.8361 -0.5595
H -0.7552 1.9553 -0.6110
H 0.8877 1.4139 1.2940
H -1.6625 -3.1199 0.1037
H -1.2050 -0.5647 -1.6862

Frequencies (harmonic, cm-1): 54, 91, 102, 155, 174, 210, 290, 300, 344, 387, 419, 472, 553, 598, 619, 656, 752, 791, 834, 884, 939, 957, 967, 992, 1018, 1069, 1092, 1142, 1182, 1187, 1217, 1224, 1246, 1270, 1323, 1350, 1380, 1406, 1480, 1504, 1514, 1522, 1606, 1657, 3012, 3073, 3078, 3154, 3158, 3205, 3660
Zero-point energy: 87.6 kcal/mol
Entropy at 298.15 K (vibrations below 60 cm^-1 counted as 60): 424.9 J/(mol K)
Rotational constants (GHz): 1.121, 0.727, 0.511

CC[C@@H]1CC[C@@H]([Si](C)(C)C)C1, C10H22Si:

33
CC[C@@H]1CC[C@@H]([Si](C)(C)C)C1 C10H22Si
C -1.8108 -1.5803 3.0080
C -2.5059 -0.8306 1.8794
C -1.5480 -0.0267 1.0155
C -2.2180 0.7514 -0.1137
C -1.0452 1.1568 -1.0003
C -0.1231 -0.0868 -1.0060
Si 1.6988 0.3328 -1.1311
C 2.2148 1.3026 0.3852
C 2.7035 -1.2418 -1.2270
C 1.9924 1.3649 -2.6629
C -0.5006 -0.8785 0.2797
H -2.5264 -2.1232 3.6238
H -1.0932 -2.3016 2.6182
H -1.2689 -0.8892 3.6547
H -3.2626 -0.1619 2.2970
H -3.0369 -1.5404 1.2380
H -1.0208 0.6942 1.6523
H -2.8865 0.0809 -0.6627
H -2.8070 1.5966 0.2437
H -1.3415 1.4520 -2.0062
H -0.5419 2.0170 -0.5485
H -0.3798 -0.6968 -1.8775
H 2.0323 0.7389 1.3017
H 1.6749 2.2473 0.4613
H 3.2804 1.5352 0.3479
H 2.4091 -1.8441 -2.0878
H 2.5712 -1.8528 -0.3329
H 3.7681 -1.0229 -1.3236
H 1.4255 2.2963 -2.6229
H 1.6835 0.8271 -3.5608
H 3.0470 1.6213 -2.7749
H 0.3578 -1.0957 0.9184
H -0.9423 -1.8422 0.0140

Frequencies (harmonic, cm-1): 9, 47, 88, 113, 138, 143, 155, 164, 167, 181, 205, 210, 218, 258, 304, 324, 400, 423, 518, 557, 627, 674, 695, 699, 710, 762, 764, 780, 837, 856, 860, 869, 884, 934, 940, 957, 963, 997, 1051, 1060, 1078, 1102, 1132, 1164, 1224, 1246, 1262, 1285, 1286, 1288, 1293, 1295, 1306, 1318, 1350, 1351, 1367, 1403, 1415, 1458, 1460, 1460, 1470, 1471, 1477, 1489, 1493, 1501, 1507, 1512, 1514, 2993, 3013, 3016, 3020, 3023, 3025, 3025, 3026, 3030, 3035, 3057, 3069, 3087, 3093, 3106, 3107, 3108, 3108, 3109, 3109, 3110, 3116
Zero-point energy: 187.1 kcal/mol
Entropy at 298.15 K (vibrations below 60 cm^-1 counted as 60): 510.1 J/(mol K)
Rotational constants (GHz): 1.558, 0.519, 0.457

C#CCCC(=O)C#C, C7H6O:

14
C#CCCC(=O)C#C C7H6O
C -2.2481 0.8044 -2.5199
C -1.1977 0.7673 -1.9306
C 0.0612 0.7069 -1.1929
C -0.0878 -0.0831 0.1014
C 1.2047 -0.1518 0.8736
O 2.2323 0.3662 0.4968
C 1.1466 -0.8925 2.1275
C 1.0664 -1.5168 3.1566
H -3.1670 0.8431 -3.0492
H 0.8316 0.2511 -1.8138
H 0.4071 1.7153 -0.9689
H -0.4205 -1.1042 -0.0965
H -0.8476 0.3580 0.7499
H 1.0187 -2.0637 4.0660

Frequencies (harmonic, cm-1): 66, 76, 90, 174, 230, 248, 332, 435, 500, 559, 606, 648, 653, 658, 703, 780, 838, 971, 1030, 1059, 1126, 1186, 1308, 1314, 1406, 1460, 1484, 1742, 2153, 2180, 3048, 3069, 3085, 3112, 3458, 3465
Zero-point energy: 64.7 kcal/mol
Entropy at 298.15 K (vibrations below 60 cm^-1 counted as 60): 387.2 J/(mol K)
Rotational constants (GHz): 5.775, 0.924, 0.805

NC(=O)N1CCO[C@@H](Cl)C1, C5H9ClN2O2:

19
NC(=O)N1CCO[C@@H](Cl)C1 C5H9ClN2O2
N -2.4967 0.0746 0.6469
C -1.5013 0.9730 0.2890
O -1.5764 2.1622 0.5395
N -0.4580 0.4434 -0.4285
C 0.7604 1.2116 -0.5897
C 1.8589 0.5456 0.2134
O 2.0062 -0.8344 -0.1514
C 0.8486 -1.5745 -0.0667
Cl 0.3421 -1.8223 1.6704
C -0.3091 -0.9350 -0.8163
H -3.1690 0.5283 1.2434
H -2.1744 -0.8016 1.0260
H 1.0317 1.2384 -1.6478
H 0.5779 2.2235 -0.2405
H 1.6346 0.6066 1.2800
H 2.8290 0.9946 0.0203
H 1.0762 -2.5691 -0.4357
H -1.2287 -1.4902 -0.6718
H -0.0521 -0.9747 -1.8803

Frequencies (harmonic, cm-1): 57, 96, 125, 212, 241, 343, 362, 421, 431, 460, 499, 540, 588, 619, 636, 747, 790, 802, 856, 934, 964, 1012, 1051, 1092, 1134, 1152, 1179, 1244, 1268, 1295, 1307, 1331, 1370, 1377, 1409, 1421, 1485, 1490, 1505, 1512, 1643, 1759, 3017, 3039, 3057, 3138, 3139, 3149, 3163, 3560, 3668
Zero-point energy: 96.8 kcal/mol
Entropy at 298.15 K (vibrations below 60 cm^-1 counted as 60): 397.4 J/(mol K)
Rotational constants (GHz): 1.651, 1.031, 0.783

NC(=S)CCCO, C4H9NOS:

16
NC(=S)CCCO C4H9NOS
N 1.2691 -1.1333 1.0267
C 0.6555 -1.4548 -0.1221
S 0.0969 -2.9683 -0.4522
C 0.4857 -0.3005 -1.0780
C -0.8349 0.4421 -0.8474
C -1.0130 0.9279 0.5806
O 0.1307 1.6294 1.0715
H 1.3369 -1.8351 1.7428
H 1.4176 -0.1642 1.2621
H 0.5052 -0.6902 -2.0915
H 1.3194 0.3926 -0.9579
H -1.6690 -0.2172 -1.0932
H -0.8768 1.2907 -1.5346
H -1.1392 0.0827 1.2542
H -1.9047 1.5520 0.6617
H 0.2206 2.4462 0.5772

Frequencies (harmonic, cm-1): 56, 119, 182, 210, 291, 314, 384, 438, 503, 518, 651, 666, 718, 816, 878, 957, 1000, 1057, 1069, 1106, 1163, 1193, 1304, 1322, 1351, 1390, 1396, 1426, 1433, 1484, 1497, 1523, 1649, 3032, 3048, 3059, 3088, 3116, 3137, 3540, 3687, 3842
Zero-point energy: 85.2 kcal/mol
Entropy at 298.15 K (vibrations below 60 cm^-1 counted as 60): 370.5 J/(mol K)
Rotational constants (GHz): 4.016, 1.296, 1.139